**Computed tautomers (gas phase, 298.15 K, ±1.5 to 4 kJ/mol)**

tautomer A: tautomer B | ΔH (A to B) (kJ/mol) | ΔG (A to B) (kJ/mol) | B at equilibrium (%)
CC(=O)NC1CC(C(N)=O)C(=O)O1: CC(O)=NC1CC(C(N)=O)C(=O)O1 | 54.6 | 56.7 | <1
CC(=O)NC1CC(C(N)=O)C(=O)O1: CC(=O)NC1CC(C(=N)O)C(=O)O1 | 63.8 | 63.1 | <1
CC(=O)NC1CC(C(N)=O)C(=O)O1: C=C(O)NC1CC(C(=N)O)=C(O)O1 | 214.5 | 218.0 | <1
CC(=O)NC1CC(C(N)=O)C(=O)O1: C=C(O)NC1CC(C(=N)O)C(=O)O1 | 163.0 | 165.1 | <1
CN(C)NC(=S)N[N+](=O)[O-]: CN(C)NC(S)=N[N+](=O)[O-] | 1.8 | 3.2 | 22
CN(C)NC(=S)N[N+](=O)[O-]: CN(C)N=C(S)N[N+](=O)[O-] | 20.1 | 22.6 | <1
CN(CC#N)C(=O)CC=O: CN(CC#N)C(O)=CC=O | 4.7 | 10.6 | 1
CN(CC#N)C(=O)CC=O: CN(CC#N)C(=O)C=CO | -16.0 | -11.6 | >99
C=CC1CCC(=O)C(CC)C1: C=CC1CC=C(O)C(CC)C1 | 44.1 | 43.9 | <1
C=CC1CCC(=O)C(CC)C1: C=CC1CCC(O)=C(CC)C1 | 38.3 | 36.9 | <1
Cc1cc(Cl)cc(COC2(C)SCC2(Cl)C(N)=O)c1Cl: Cc1cc(Cl)cc(COC2(C)SCC2(Cl)C(=N)O)c1Cl | 56.0 | 53.3 | <1
CNc1cn[nH]c1C: CNc1c[nH]nc1C | -6.9 | -5.8 | 91
NC(=O)CC(O)=Cc1ccc(N)cc1: NC(=O)C=C(O)Cc1ccc(N)cc1 | -33.0 | -34.9 | >99
NC(=O)CC(O)=Cc1ccc(N)cc1: NC(O)=CC(=O)Cc1ccc(N)cc1 | -12.5 | -11.1 | 99
NC(=O)CC(O)=Cc1ccc(N)cc1: NC(=O)CC(=O)Cc1ccc(N)cc1 | -26.9 | -27.7 | >99
NC(=O)CC(O)=Cc1ccc(N)cc1: NC(O)=CC(O)=Cc1ccc(N)cc1 | 71.8 | 72.4 | <1
CCc1nc(N(C)C)cs1: CC=C1NC(N(C)C)=CS1 | 96.4 | 93.9 | <1